## Computed conformers (isolated molecules, atoms numbered as in the SMILES, hydrogens last, machine-learned potential, ±0.004 eV)

### C/N=N/Cc1ccc(N)cc1

conformer	shape	relative energy (eV)
1	N2-N3-C4-C5 -110°; N3-C4-C5-C6 -95°; C7-C8-N9-H19 27°	0.000
2	N2-N3-C4-C5 -112°; N3-C4-C5-C6 -86°; C7-C8-N9-H19 -26°	0.003
3	N2-N3-C4-C5 -114°; N3-C4-C5-C6 -79°; C7-C8-N9-H19 27°	0.003

### COC(=O)[C@@H](N)C(N)=O

conformer	shape	relative energy (eV)
1	C1-O2-C3-O4 -6°; O2-C3-C5-N6 147°; C3-C5-N6-H14 36°; C3-C5-C7-N8 -148°; C5-C7-N8-H16 177°	0.000
2	C1-O2-C3-O4 -1°; O2-C3-C5-N6 -15°; C3-C5-N6-H14 37°; C3-C5-C7-N8 47°; C5-C7-N8-H16 -10°; hydrogen bond N8-H···O4 2.12 Å	0.030
3	C1-O2-C3-O4 -1°; O2-C3-C5-N6 159°; C3-C5-N6-H14 140°; C3-C5-C7-N8 55°; C5-C7-N8-H16 179°; hydrogen bond N6-H···O9 2.18 Å	0.036
4	C1-O2-C3-O4 0°; O2-C3-C5-N6 -170°; C3-C5-N6-H14 -25°; C3-C5-C7-N8 -89°; C5-C7-N8-H16 -173°	0.043
5	C1-O2-C3-O4 5°; O2-C3-C5-N6 -53°; C3-C5-N6-H14 44°; C3-C5-C7-N8 -151°; C5-C7-N8-H16 6°	0.061

### O=C1[C@@H](CF)CC[C@@H]1c1ccncc1

conformer	shape	relative energy (eV)
1	C2-C3-C4-F5 65°; C7-C8-C9-C10 -173°	0.000
2	C2-C3-C4-F5 -176°; C7-C8-C9-C10 -176°	0.024
3	C2-C3-C4-F5 -177°; C7-C8-C9-C10 111°	0.031
4	C2-C3-C4-F5 65°; C7-C8-C9-C10 -5°	0.035
5	C2-C3-C4-F5 66°; C7-C8-C9-C10 66°	0.069

### O=C1[C@@H](CF)CC[C@H]1c1ccncc1

conformer	shape	relative energy (eV)
1	C2-C3-C4-F5 63°; C7-C8-C9-C10 68°	0.000
2	C2-C3-C4-F5 65°; C7-C8-C9-C10 -1°	0.027
3	C2-C3-C4-F5 66°; C7-C8-C9-C10 8°	0.032
4	C2-C3-C4-F5 66°; C7-C8-C9-C10 100°	0.033
5	C2-C3-C4-F5 -178°; C7-C8-C9-C10 68°	0.048

### COc1ccc(C[C@@H](S)CN)cc1

conformer	shape	relative energy (eV)
1	C1-O2-C3-C4 1°; C5-C6-C7-C8 97°; C6-C7-C8-S9 176°; C7-C8-S9-H22 -174°; C7-C8-C10-N11 -57°	0.000
2	C1-O2-C3-C4 1°; C5-C6-C7-C8 112°; C6-C7-C8-S9 178°; C7-C8-S9-H22 77°; C7-C8-C10-N11 -60°	0.010
3	C1-O2-C3-C4 180°; C5-C6-C7-C8 108°; C6-C7-C8-S9 172°; C7-C8-S9-H22 56°; C7-C8-C10-N11 173°	0.012
4	C1-O2-C3-C4 179°; C5-C6-C7-C8 105°; C6-C7-C8-S9 172°; C7-C8-S9-H22 166°; C7-C8-C10-N11 177°	0.025
5	C1-O2-C3-C4 -180°; C5-C6-C7-C8 -104°; C6-C7-C8-S9 64°; C7-C8-S9-H22 -64°; C7-C8-C10-N11 168°	0.033

### CC(=O)O[C@@H](CCCl)c1ccc(C#N)cc1

conformer	shape	relative energy (eV)
1	C1-C2-O4-C5 177°; C2-O4-C5-C6 162°; O4-C5-C6-C7 178°; C5-C6-C7-Cl8 62°; O4-C5-C9-C10 -46°	0.000
2	C1-C2-O4-C5 178°; C2-O4-C5-C6 162°; O4-C5-C6-C7 -60°; C5-C6-C7-Cl8 -63°; O4-C5-C9-C10 -45°	0.001
3	C1-C2-O4-C5 177°; C2-O4-C5-C6 160°; O4-C5-C6-C7 -63°; C5-C6-C7-Cl8 -180°; O4-C5-C9-C10 123°	0.044
4	C1-C2-O4-C5 177°; C2-O4-C5-C6 159°; O4-C5-C6-C7 -178°; C5-C6-C7-Cl8 178°; O4-C5-C9-C10 -60°	0.059
5	C1-C2-O4-C5 177°; C2-O4-C5-C6 102°; O4-C5-C6-C7 -64°; C5-C6-C7-Cl8 -179°; O4-C5-C9-C10 -37°	0.067